**Vibrations, computed (isolated molecules, harmonic)**

**COc1cc(CCF)cc(NCc2cccc3c2NCC3)c1, C18H21FN2O**

Harmonic vibrations (cm^-1): 18, 21, 28, 49, 72, 93, 96, 117, 122, 156, 179, 213, 226, 233, 245, 266, 276, 288, 295, 326, 346, 402, 444, 487, 512, 519, 549, 567, 580, 586, 599, 627, 634, 646, 678, 709, 733, 746, 770, 800, 807, 828, 850, 850, 874, 910, 920, 959, 967, 973, 981, 1003, 1011, 1027, 1057, 1063, 1066, 1083, 1084, 1091, 1109, 1124, 1175, 1183, 1192, 1193, 1208, 1219, 1227, 1231, 1239, 1244, 1279, 1291, 1300, 1306, 1317, 1318, 1335, 1344, 1366, 1381, 1401, 1424, 1446, 1456, 1486, 1487, 1500, 1501, 1505, 1506, 1516, 1519, 1522, 1526, 1529, 1541, 1648, 1654, 1660, 1663, 2996, 3001, 3022, 3039, 3052, 3053, 3060, 3091, 3098, 3109, 3115, 3123, 3158, 3162, 3170, 3181, 3204, 3209, 3220, 3554, 3571
Zero-point energy: 950.5 kJ/mol
Entropy at 298.15 K (vibrations below 60 cm^-1 counted as 60): 614.7 J/(mol K)
Rotational constants (GHz): 0.451, 0.112, 0.103

**COc1cc(CCO)ccc1C(C)=O, C11H14O3**

Harmonic vibrations (cm^-1): 35, 36, 62, 94, 109, 159, 188, 214, 217, 235, 290, 304, 329, 350, 367, 396, 442, 485, 529, 554, 588, 609, 664, 690, 736, 755, 842, 865, 891, 906, 983, 990, 995, 1049, 1060, 1070, 1090, 1091, 1156, 1181, 1193, 1204, 1221, 1227, 1268, 1295, 1321, 1334, 1362, 1391, 1399, 1422, 1452, 1467, 1482, 1485, 1493, 1508, 1514, 1516, 1537, 1617, 1655, 1733, 3018, 3028, 3047, 3058, 3100, 3100, 3110, 3136, 3160, 3164, 3182, 3209, 3212, 3816
Zero-point energy: 610.3 kJ/mol
Entropy at 298.15 K (vibrations below 60 cm^-1 counted as 60): 495.4 J/(mol K)
Rotational constants (GHz): 1.126, 0.433, 0.341